Reaction enthalpies from bond strengths (computed, isolated molecules, 298.15 K, bond dissociation enthalpies in kJ/mol, ±2 kJ/mol)

C=CCCC(O)F + F (hydrogen fluoride) -> OC(F)F + C=CCC (1-butene)
Broken: C-C in C=CCCC(O)F 388.2, F-H in F (hydrogen fluoride) 570.3
Formed: C-F in OC(F)F 524.2, C-H in C=CCC (1-butene) 425.1
ΔH = 958.5 - 949.3 = 9.2 kJ/mol

CC#CC(F)COC(F)(F)F + [H][H] (hydrogen) -> C (methane) + C#CC(F)COC(F)(F)F
Broken: C-C in CC#CC(F)COC(F)(F)F 533.9, H-H in [H][H] (hydrogen) 435.4
Formed: C-H in C (methane) 438.0, C-H in C#CC(F)COC(F)(F)F 560.8
ΔH = 969.3 - 998.8 = -29.5 kJ/mol